Molecules relaxed and distorted: calculated positions (Å); atoms in the order of the SMILES, hydrogens last

N#Cc1ccc([C@H]2C(=O)NC(=O)[C@@H]2F)cc1

Relaxed:
atom  x (Å)   y (Å)   z (Å)
N1    -0.040  4.241   -3.654
C2    -0.108  3.393   -2.868
C3    -0.189  2.341   -1.897
C4    -0.352  2.650   -0.545
C5    -0.428  1.626   0.385
C6    -0.340  0.291   -0.014
C7    -0.341  -0.777  1.041
C8    -0.785  -2.166  0.590
O9    -1.674  -2.445  -0.168
N10   0.013   -3.085  1.254
C11   1.015   -2.526  2.029
O12   1.741   -3.109  2.783
C13   1.016   -1.034  1.698
F14   1.202   -0.283  2.825
C15   -0.183  -0.008  -1.367
C16   -0.107  1.010   -2.306
H17   -0.418  3.682   -0.235
H18   -0.551  1.863   1.433
H19   -1.027  -0.498  1.846
H20   -0.156  -4.078  1.209
H21   1.838   -0.830  1.010
H22   -0.140  -1.036  -1.696
H23   0.009   0.780   -3.355

3.5 kcal/mol higher:
atom  x (Å)   y (Å)   z (Å)
N1    -0.040  4.241   -3.654
C2    -0.108  3.393   -2.868
C3    -0.189  2.341   -1.897
C4    -0.352  2.650   -0.545
C5    -0.428  1.626   0.385
C6    -0.340  0.291   -0.014
C7    -0.341  -0.777  1.041
C8    -0.785  -2.166  0.590
O9    -1.674  -2.445  -0.168
N10   0.013   -3.085  1.254
C11   1.015   -2.526  2.029
O12   1.741   -3.109  2.783
C13   1.016   -1.034  1.698
F14   1.202   -0.283  2.825
C15   -0.183  -0.008  -1.367
C16   -0.107  1.010   -2.306
H17   -0.413  3.600   -0.259
H18   -0.551  1.863   1.433
H19   -1.027  -0.498  1.846
H20   -0.156  -4.078  1.209
H21   1.838   -0.830  1.010
H22   -0.140  -1.036  -1.696
H23   0.009   0.780   -3.355

chlorobenzene (Clc1ccccc1)

Relaxed:
atom  x (Å)   y (Å)   z (Å)
Cl1   1.161   1.987   -2.005
C2    0.501   0.860   -0.868
C3    0.408   1.220   0.470
C4    -0.119  0.309   1.378
C5    -0.549  -0.943  0.951
C6    -0.450  -1.285  -0.394
C7    0.076   -0.384  -1.312
H8    0.746   2.195   0.788
H9    -0.195  0.582   2.421
H10   -0.956  -1.647  1.661
H11   -0.781  -2.256  -0.732
H12   0.158   -0.637  -2.359

66.9 kcal/mol higher:
atom  x (Å)   y (Å)   z (Å)
Cl1   1.098   1.890   -1.914
C2    0.442   0.793   -0.855
C3    0.540   1.231   0.477
C4    -0.222  0.209   1.365
C5    -0.545  -0.934  0.879
C6    -0.477  -1.311  -0.444
C7    0.061   -0.322  -1.244
H8    0.781   2.238   0.757
H9    -0.316  0.531   2.480
H10   -1.034  -1.804  1.703
H11   -0.817  -2.315  -0.830
H12   0.173   -0.556  -2.476